**Calculated geometry and vibrations (isolated molecules, Å, at the energy minimum)**

**C=NOC(=O)CC(F)(F)F, C4H4F3NO2**

Vibrational wavenumbers, cm⁻¹: 46, 94, 114, 132, 142, 203, 334, 358, 359, 524, 524, 552, 577, 617, 722, 792, 865, 886, 942, 991, 1003, 1108, 1156, 1186, 1253, 1312, 1319, 1426, 1429, 1444, 1676, 1855, 3104, 3131, 3154, 3261
Zero-point energy: 231 kJ/mol
Entropy at 298.15 K (vibrations below 60 cm^-1 counted as 60): 408.0 J/(mol K)
Rotational constants (GHz): 2.757, 0.729, 0.644

14
C4H4F3NO2
F -1.855 -1.568 -1.768
N 1.514 0.882 0.539
H 3.263 0.516 1.577
F -2.748 0.382 -1.597
C 0.074 -0.942 0.337
H -1.008 0.901 0.201
O -0.208 -2.081 0.548
H 2.937 2.238 0.878
C -0.769 0.048 -0.428
H -0.213 0.432 -1.280
C 2.638 1.213 1.033
C -2.057 -0.555 -0.928
O 1.267 -0.479 0.825
F -2.836 -0.985 0.063

**COc1nc(C(=O)O)co1, C5H5NO4**

Vibrational wavenumbers, cm⁻¹: 76, 129, 135, 141, 184, 255, 350, 400, 495, 552, 604, 647, 709, 738, 770, 773, 816, 979, 1008, 1071, 1134, 1160, 1191, 1227, 1262, 1316, 1398, 1420, 1479, 1499, 1511, 1640, 1676, 1840, 3066, 3150, 3193, 3319, 3717
Zero-point energy: 281 kJ/mol
Entropy at 298.15 K (vibrations below 60 cm^-1 counted as 60): 388.8 J/(mol K)
Rotational constants (GHz): 3.110, 0.862, 0.678

15
C5H5NO4
O 0.119 1.255 -1.459
C -0.270 -0.854 -0.995
H -0.362 -2.222 0.816
H -0.401 1.417 2.351
O -0.569 -2.894 0.152
C 0.198 1.013 -0.140
C 0.555 1.796 1.997
N -0.018 -0.208 0.221
H 1.335 1.066 2.198
H -0.302 -0.022 -3.069
O 0.485 2.065 0.590
C -0.572 -2.297 -1.050
H 0.788 2.746 2.459
C -0.186 0.033 -2.005
O -0.801 -2.892 -2.066

**CS(=O)(=O)[C@](O)(c1nc(Cl)no1)[C@]1(N)C[C@H]1S, C7H10ClN3O4S2**

Vibrational wavenumbers, cm⁻¹: 37, 49, 54, 71, 84, 135, 170, 193, 200, 202, 233, 246, 260, 265, 283, 312, 322, 343, 371, 377, 388, 407, 460, 489, 528, 544, 566, 611, 681, 708, 739, 766, 770, 839, 872, 894, 917, 936, 947, 973, 982, 988, 991, 1011, 1050, 1068, 1090, 1133, 1161, 1177, 1203, 1274, 1294, 1318, 1330, 1350, 1363, 1386, 1451, 1464, 1464, 1483, 1506, 1615, 1644, 2684, 3070, 3148, 3174, 3192, 3200, 3261, 3453, 3512, 3621
Zero-point energy: 493 kJ/mol
Entropy at 298.15 K (vibrations below 60 cm^-1 counted as 60): 556.0 J/(mol K)
Rotational constants (GHz): 0.516, 0.277, 0.225

27
C7H10ClN3O4S2
H -0.076 -3.138 1.246
H 1.077 2.431 -0.474
C 0.187 0.633 1.419
N -0.065 1.176 3.529
H 2.052 -0.204 -2.549
C -0.405 2.128 2.706
O 0.338 0.156 2.658
O 1.508 -1.162 0.666
H 1.755 1.942 -2.101
H -0.964 -2.028 2.340
H -1.121 1.505 -1.053
O -0.937 -2.036 -1.169
C 0.736 0.300 -1.083
C 0.471 -0.316 0.299
H -1.468 -0.031 -3.298
H 0.834 -1.289 -2.342
N 1.469 -0.660 -1.865
C -0.306 1.212 -1.699
S -1.076 -1.348 0.087
O -2.214 -0.507 0.314
H -1.869 -3.143 1.273
Cl -0.968 3.620 3.263
S -0.705 1.064 -3.422
N -0.268 1.844 1.375
C 1.046 1.750 -1.307
C -0.970 -2.541 1.383
H 1.938 -1.359 -0.194